## Computed binding of pairs of molecules (gas phase, best geometry found, against the relaxed molecules far apart, ±0.1 kcal/mol)

pair                                                   energy gained on contact (kcal/mol)  closest contact
C=CCC=N with ethane (CC)                               0.7                                  H···H 2.46 Å
NCCS with methane (C)                                  1.2                                  H···H 2.39 Å
hydrogen cyanide (C#N) with carbon dioxide (O=C=O)     2.1                                  N···C 2.97 Å
acetone (CC(C)=O) with chloromethane (CCl)             4.4                                  O···H 2.31 Å
C=C[C@@H](Cl)C=O with methyl formate (COC=O)           4.4                                  H···O 2.33 Å
indole (c1ccc2[nH]ccc2c1) with sulfur dioxide (O=S=O)  6.0                                  N···O 3.13 Å
O=C=NCCl with acetonitrile (CC#N)                      6.2                                  H···N 2.42 Å
OC1=CCC1 with acetamide (CC(N)=O)                      11.3                                 H···O 1.75 Å